**Isomers (calculated, isolated molecules, 298.15 K)**

**C11H19NO2S (±1 kJ/mol)**

isomer: relative enthalpy (kJ/mol)
CO[C@@]1(NC(C)=O)CC[C@@H]2CCC[C@@H]2S1: 9
CO[C@@]1(NC(C)=O)CC[C@H]2CCC[C@H]2S1: 5
CO[C@@]1(NC(C)=O)CC[C@@H]2CCC[C@H]2S1: 3
CO[C@@]1(NC(C)=O)CC[C@H]2CCC[C@@H]2S1: 0

**C11H14ClNO (±3 kJ/mol)**

CC(C)C[C@@H](N=O)c1ccc(Cl)cc1: 234
CC(C)[C@@H](Cc1ccc(Cl)cc1)N=O: 232
CCCN(C=O)Cc1ccc(Cl)cc1: 15
CC(=O)CC[C@@H](Cl)c1ccc(N)cc1: 0

**C10H18N2O2 (±1 kJ/mol)**

CCO[C@@H]1[C@@H]2CNC[C@@H](NC(C)=O)[C@H]21: 138
CCO[C@@H]1[C@H]2CNC[C@@H](NC(C)=O)[C@@H]21: 125
CCO[C@@H]1[C@@H]2CNC[C@@H](NC(C)=O)[C@@H]21: 10
CCO[C@@H]1[C@H]2CNC[C@@H](NC(C)=O)[C@H]21: 0

**C8H9F3O (±0.9 kJ/mol)**

CC#C[C@@H]1CC[C@@H]1OC(F)(F)F: 6
CC#C[C@@H]1CC[C@H]1OC(F)(F)F: 0

**C5H9NO3 (±0.8 kJ/mol)**

CC(=O)O[C@@H]1N[C@H]1CO: 4
CC(=O)O[C@@H]1N[C@@H]1CO: 0

**C17H30ClF3NP (±1.4 kJ/mol)**

CP(C)[C@@H]1CCC[C@@]2(Cl)CN(C(F)(F)F)C[C@@H]2C[C@H]1C(C)(C)C: 19
CP(C)[C@@H]1CCC[C@@]2(Cl)CN(C(F)(F)F)C[C@H]2C[C@@H]1C(C)(C)C: 13
CP(C)[C@@H]1CCC[C@@]2(Cl)CN(C(F)(F)F)C[C@@H]2C[C@@H]1C(C)(C)C: 4
CP(C)[C@@H]1CCC[C@]2(Cl)CN(C(F)(F)F)C[C@H]2C[C@@H]1C(C)(C)C: 0

**C16H26O2S (±3 kJ/mol)**

C=C[C@@H]1CO[C@@H]2[C@@H](S)C[C@@H](CCO)[C@H]3C[C@H](C)C[C@]132: 72
CC(=O)[C@@H]1CCC[C@]2(SC3CCOCC3)CCC[C@H]12: 0

**C5H4F6O2 (±1 kJ/mol)**

FC(F)(F)CO/C=C/OC(F)(F)F: 2
FC(F)(F)CO/C=C\OC(F)(F)F: 0